## Heats of reaction (calculated, isolated molecules, 298.15 K, machine-learned potential, ±0.8 kcal/mol)

| reaction | reaction enthalpy (kcal/mol) |
| --- | --- |
| O=[N+]([O-])c1c(O)cccc1C(F)(F)F + C = Cc1cccc(O)c1[N+](=O)[O-] + FC(F)F | -1.8 |
| O=[N+]([O-])c1c(O)cccc1C(F)(F)F + ClCl = O=[N+]([O-])c1c(O)ccc(Cl)c1C(F)(F)F + Cl | -21.3 |
| O=[N+]([O-])c1c(S)cccc1-c1ccccc1 + 3 [H][H] = Nc1c(S)cccc1-c1ccccc1 + 2 O | -116.8 |
| O=[N+]([O-])c1c(S)cccc1-c1ccccc1 + O[N+](=O)[O-] = O=[N+]([O-])c1ccc(S)c([N+](=O)[O-])c1-c1ccccc1 + O | -23.8 |
| O=[N+]([O-])c1cccc(Br)c1CO + ClCl = O=[N+]([O-])c1ccc(Cl)c(Br)c1CO + Cl | -26.2 |
| O=[N+]([O-])c1cccc(Br)c1CO + 3 [H][H] = Nc1cccc(Br)c1CO + 2 O | -115.1 |
| OCc1cccc(CO)c1C(F)(F)F + ClCl = OCc1cc(Cl)cc(CO)c1C(F)(F)F + Cl | -29.3 |
| OCc1cccc(CO)c1C(F)(F)F + C = Cc1c(CO)cccc1CO + FC(F)F | 0.7 |